Proton affinities of CC(=O)Oc1nc(S(C)(=O)=O)c[nH]1, computed (isolated molecules, 298.15 K, from a machine-learned potential, ±2 kJ/mol)

| ion formed | atom | proton affinity (kJ/mol) |
| --- | --- | --- |
| CC(=O)Oc1[nH]cc(S(C)(=O)=O)[nH+]1 | N | 913.9 |
| CC(=O)Oc1nc(S(C)(=O)=[OH+])c[nH]1 | O | 852.3 |